Proton affinities, calculated (isolated molecules, 298.15 K, machine-learned potential, ±3 kJ/mol)

**CC(c1cnoc1)c1ccncc1OC(F)(F)F**

ion formed: atom, proton affinity (kJ/mol)
- CC(c1cnoc1)c1cc[nH+]cc1OC(F)(F)F: N, 908.9
- CC(c1c[nH+]oc1)c1ccncc1OC(F)(F)F: N, 861.5
- CC(c1cnoc1)c1ccncc1[OH+]C(F)(F)F: O, 702.2

**CC(c1nc(C(N)=O)no1)c1nonc1C(F)(F)F**

- CC(c1[nH+]c(C(N)=O)no1)c1nonc1C(F)(F)F: N, 865.1
- CC(c1nc(C(N)=[OH+])no1)c1nonc1C(F)(F)F: O, 855.8
- CC(c1nc(C(N)=O)[nH+]o1)c1nonc1C(F)(F)F: N, 822.1
- CC(c1nc(C(N)=O)no1)c1[nH+]onc1C(F)(F)F: N, 813.0
- CC(c1nc(C(N)=O)no1)c1no[nH+]c1C(F)(F)F: N, 766.5

**CC(c1nc(Cl)c([N+](=O)[O-])o1)c1c(C(=O)O)ccc2snnc12**

- CC(c1nc(Cl)c([N+](=O)[O-])o1)c1c(C(=O)O)ccc2sn[nH+]c12: N, 888.4
- CC(c1[nH+]c(Cl)c([N+](=O)[O-])o1)c1c(C(=O)O)ccc2snnc12: N, 883.4
- CC(c1nc(Cl)c([N+](=O)[O-])o1)c1c(C(=O)O)ccc2s[nH+]nc12: N, 835.7

**CC(c1nc(NN)no1)C1CCC(Sc2cc[nH]n2)C1**

- CC(c1nc(NN)no1)C1CCC(Sc2cc[nH][nH+]2)C1: N, 967.0
- CC(c1[nH+]c(NN)no1)C1CCC(Sc2cc[nH]n2)C1: N, 952.9
- CC(c1nc(N[NH3+])no1)C1CCC(Sc2cc[nH]n2)C1: N, 946.0
- CC(c1nc([NH2+]N)no1)C1CCC(Sc2cc[nH]n2)C1: N, 937.6
- CC(c1nc(NN)[nH+]o1)C1CCC(Sc2cc[nH]n2)C1: N, 929.1
- CC(c1nc(NN)no1)C1CCC([SH+]c2cc[nH]n2)C1: S, 876.2

**CC(c1nc(OCCC=O)n[nH]1)c1ncnc2ncnnc12**

- CC(c1[nH]nc(OCCC=O)[nH+]1)c1ncnc2ncnnc12: N, 962.4
- CC(c1nc(OCCC=O)n[nH]1)c1[nH+]cnc2ncnnc12: N, 943.0
- CC(c1nc(OCCC=O)[nH+][nH]1)c1ncnc2ncnnc12: N, 939.0
- CC(c1nc(OCCC=O)n[nH]1)c1ncnc2ncn[nH+]c12: N, 926.1
- CC(c1nc(OCCC=O)n[nH]1)c1ncnc2nc[nH+]nc12: N, 915.6
- CC(c1nc(OCCC=O)n[nH]1)c1nc[nH+]c2ncnnc12: N, 915.1
- CC(c1nc(OCCC=O)n[nH]1)c1ncnc2[nH+]cnnc12: N, 893.3

**CC(c1nccc(C(=O)O)n1)c1snc2c1CC(CC=O)CC2**

- CC(c1nccc(C(=O)O)n1)c1s[nH+]c2c1CC(CC=O)CC2: N, 967.4
- CC(c1nccc(C(=O)O)[nH+]1)c1snc2c1CC(CC=O)CC2: N, 943.3
- CC(c1nc(C(=O)O)cc[nH+]1)c1snc2c1CC(CC=O)CC2: N, 930.6
- CC(c1nccc(C(=O)O)n1)c1snc2c1CC(CC=[OH+])CC2: O, 900.8
- CC(c1nccc(C(O)=[OH+])n1)c1snc2c1CC(CC=O)CC2: O, 859.8

**CC(c1nccc(CN)c1CNC#N)C(F)Br**

- CC(c1[nH+]ccc(CN)c1CNC#N)C(F)Br: N, 953.2
- CC(c1nccc(C[NH3+])c1CNC#N)C(F)Br: N, 917.8

**CC(c1ncno1)C1CC(Cl)(Cl)CC1CO**

- CC(c1[nH+]cno1)C1CC(Cl)(Cl)CC1CO: N, 910.3
- CC(c1nc[nH+]o1)C1CC(Cl)(Cl)CC1CO: N, 853.1

**CC(c1ncon1)C1CCCc2ccccc21**

- CC(c1noc[nH+]1)C1CCCc2ccccc21: N, 895.8
- CC(c1nco[nH+]1)C1CCCc2ccccc21: N, 876.4

**CC(c1nnn(CBr)n1)C(C)(C)C**

- CC(c1nn(CBr)n[nH+]1)C(C)(C)C: N, 889.0
- CC(c1nnn(CBr)[nH+]1)C(C)(C)C: N, 832.8
- CC(c1n[nH+]n(CBr)n1)C(C)(C)C: N, 822.4